Calculated tautomers (gas phase, 298.15 K, ±1.5 kJ/mol):

tautomer A	tautomer B	ΔH (A to B) (kJ/mol)	ΔG (A to B) (kJ/mol)
OCc1csc(O)n1	O=c1[nH]c(CO)cs1	-33	-33
CC(C)c1cccc(C(=O)OCC=O)c1	CC(C)c1cccc(C(=O)OC=CO)c1	28	27
CC(=O)OOC(C)=O	C=C(O)OOC(C)=O	97	100
CC(=O)OOC(C)=O	C=C(O)OOC(=C)O	202	204